Proton affinities of CP(C)CP(C)(C)=O (calculated, gas phase, 298.15 K, machine-learned potential, ±1.9 kJ/mol):

ion formed: atom; proton affinity (kJ/mol)
C[PH+](C)CP(C)(C)=O: P; 969.9
CP(C)CP(C)(C)=[OH+]: O; 939.9